## Acidities, computed (isolated molecules, 298.15 K, ±1.8 kJ/mol)

### C=CCC=COC(C)=O

{"ion_formed": "C=CCC=COC([CH2-])=O", "atom": "C", "deprotonation_enthalpy_kj_per_mol": 1513}

### C=CCC=O

{"ion_formed": "C=C[CH-]C=O", "atom": "C", "deprotonation_enthalpy_kj_per_mol": 1460}

### C=CCCC(C)=O

{"ion_formed": "C=CC[CH-]C(C)=O", "atom": "C", "deprotonation_enthalpy_kj_per_mol": 1523}
{"ion_formed": "C=CCCC([CH2-])=O", "atom": "C", "deprotonation_enthalpy_kj_per_mol": 1529}